## Dissociation curves, calculated (isolated molecules, molecules kept rigid in the shapes that they have in contact, zero with the same shapes far apart, machine-learned potential, ±0.1 kcal/mol)

### CC(C)(N)C#N and c1cc[nH]c1 (pyrrole), C···N

| distance (Å) | energy (kcal/mol) |
| --- | --- |
| 2.81 | -4.6 |
| 3.01 | -7.8 |
| 3.21 | -8.5 |
| 3.41 | -8.1 |
| 3.61 | -7.2 |
| 3.91 | -5.7 |
| 4.21 | -4.4 |
| 4.71 | -2.9 |
| 5.21 | -1.9 |
| 6.21 | -1.0 |
| 7.21 | -0.6 |
| 9.21 | -0.2 |

### C=C/C=C/C=C and O=c1cccc[nH]1 (2-pyridone), C···N

| distance (Å) | energy (kcal/mol) |
| --- | --- |
| 2.94 | -3.7 |
| 3.14 | -5.8 |
| 3.34 | -6.3 |
| 3.54 | -6.1 |
| 3.74 | -5.4 |
| 4.04 | -4.4 |
| 4.34 | -3.4 |
| 4.84 | -2.2 |
| 5.34 | -1.4 |
| 6.34 | -0.6 |
| 7.34 | -0.3 |
| 9.34 | -0.1 |

### NC(=O)[C@@H]1CN1 and c1ccsc1 (thiophene), C···S

| distance (Å) | energy (kcal/mol) |
| --- | --- |
| 3.14 | -2.7 |
| 3.34 | -4.5 |
| 3.54 | -5.0 |
| 3.74 | -4.7 |
| 3.94 | -4.2 |
| 4.24 | -3.3 |
| 4.54 | -2.4 |
| 5.04 | -1.5 |
| 5.54 | -0.9 |
| 6.54 | -0.3 |
| 7.54 | -0.1 |
| 9.54 | 0.0 |

### CS (methanethiol) and CC=O (acetaldehyde), S···C

| distance (Å) | energy (kcal/mol) |
| --- | --- |
| 3.02 | -2.0 |
| 3.22 | -3.5 |
| 3.42 | -3.9 |
| 3.62 | -3.6 |
| 3.82 | -3.2 |
| 4.12 | -2.5 |
| 4.42 | -1.9 |
| 4.92 | -1.2 |
| 5.42 | -0.8 |
| 6.42 | -0.4 |
| 7.42 | -0.2 |
| 9.42 | -0.1 |

### ClCBr and F (hydrogen fluoride), Br···H

| distance (Å) | energy (kcal/mol) |
| --- | --- |
| 2.07 | -0.9 |
| 2.27 | -3.3 |
| 2.47 | -3.9 |
| 2.67 | -3.6 |
| 2.87 | -3.0 |
| 3.17 | -2.2 |
| 3.47 | -1.5 |
| 3.97 | -0.8 |
| 4.47 | -0.4 |
| 5.47 | -0.1 |
| 6.47 | 0.0 |
| 8.47 | 0.0 |

### C[SiH2]CF and N#Cc1ccccc1 (benzonitrile), Si···N

| distance (Å) | energy (kcal/mol) |
| --- | --- |
| 3.68 | -3.1 |
| 3.88 | -4.7 |
| 4.08 | -5.1 |
| 4.28 | -4.9 |
| 4.48 | -4.4 |
| 4.78 | -3.5 |
| 5.08 | -2.8 |
| 5.58 | -1.8 |
| 6.08 | -1.2 |
| 7.08 | -0.6 |
| 8.08 | -0.4 |
| 10.08 | -0.2 |